# Conformers of COC(=O)[C@@H]1CCC[C@H](C(=O)OC)C1 (calculated, isolated molecules, atoms numbered as in the SMILES, hydrogens last, ±0.4 kJ/mol)

{"conformer": "1", "shape": "C1-O2-C3-O4 1°; O2-C3-C5-C6 -166°; C8-C9-C10-O11 -107°; C9-C10-O12-C13 -178°; C3 on C5 equatorial; C10 on C9 equatorial", "energy_above_the_lowest_kj_per_mol": 0.00}
{"conformer": "2", "shape": "C1-O2-C3-O4 1°; O2-C3-C5-C6 -163°; C8-C9-C10-O11 -19°; C9-C10-O12-C13 178°; C3 on C5 equatorial; C10 on C9 equatorial", "energy_above_the_lowest_kj_per_mol": 0.57}
{"conformer": "3", "shape": "C1-O2-C3-O4 1°; O2-C3-C5-C6 -141°; C8-C9-C10-O11 -13°; C9-C10-O12-C13 178°; C3 on C5 equatorial; C10 on C9 equatorial", "energy_above_the_lowest_kj_per_mol": 0.85}
{"conformer": "4", "shape": "C1-O2-C3-O4 -1°; O2-C3-C5-C6 -75°; C8-C9-C10-O11 -103°; C9-C10-O12-C13 -178°; C3 on C5 equatorial; C10 on C9 equatorial", "energy_above_the_lowest_kj_per_mol": 1.18}